**Electron affinities of radicals (computed, gas phase, 298.15 K, ±0.4 kcal/mol)**

radical: anion; electron affinity (kcal/mol)
C=C([NH])C1CC1: C=C([NH-])C1CC1; 27.1
[O]C(=C=O)CF: O=C=C([O-])CF; 35.4
[CH2]C(=O)NC#CC1CS1: [CH2-]C(=O)NC#CC1CS1; 49.7
CN(C)CC(C)(C)[S]: CN(C)CC(C)(C)[S-]; 50.3
CC(=O)[N]C#CC1CS1: CC(=O)[N-]C#CC1CS1; 67.9
[O]B(O)C=O: O=CB([O-])O; 74.6